Tautomeric equilibria (computed, isolated molecules, 298.15 K, ±3 kJ/mol)

| tautomer A | tautomer B | ΔH (A to B) (kJ/mol) | ΔG (A to B) (kJ/mol) |
| --- | --- | --- | --- |
| CC(C)(C)C(Cl)NC(=O)c1ccccc1 | CC(C)(C)C(Cl)N=C(O)c1ccccc1 | 45.2 | 46.8 |